# Proton affinities, calculated (gas phase, 298.15 K, from a machine-learned potential, ±0.5 kcal/mol)

## C=Cc1ccnc(S)n1

ion formed	atom	proton affinity (kcal/mol)
C=Cc1cc[nH+]c(S)n1	N	218.5
C=Cc1ccnc(S)[nH+]1	N	216.5
C=Cc1ccnc([SH2+])n1	S	186.3

## C=Cc1nccc(O)n1

ion formed	atom	proton affinity (kcal/mol)
C=Cc1nc(O)cc[nH+]1	N	222.0
C=Cc1nccc(O)[nH+]1	N	214.2
C=Cc1nccc([OH2+])n1	O	169.7